## Enthalpies of isomers, calculated (isolated molecules, 298.15 K, machine-learned potential, ±1 kJ/mol)

### C12H13FN4S

isomer: relative enthalpy (kJ/mol)
F[C@@H]1SCN[C@H]1NCc1cc2ccccc2nn1: 1.9
F[C@@H]1SCN[C@@H]1NCc1cc2ccccc2nn1: 0.0

### C9H16O

C=C[C@@H]1CC[C@@H](COC)C1: 0.8
C=C[C@@H]1CC[C@H](COC)C1: 0.0